## Computed conformers (gas phase, atoms numbered as in the SMILES, hydrogens last, ±0.4 kJ/mol)

### O=C(c1ncn[nH]1)[C@@H](c1cccc(/C=N\O)c1)C(F)(F)F

conformer,shape,relative energy (kJ/mol)
1,O1-C2-C3-N4 -177°; O1-C2-C8-C9 -93°; C2-C8-C9-C10 55°; C12-C13-C14-N15 -3°; C14-N15-O16-H29 -180°,0.00
2,O1-C2-C3-N4 -174°; O1-C2-C8-C9 -97°; C2-C8-C9-C10 -125°; C12-C13-C14-N15 178°; C14-N15-O16-H29 179°,0.00
3,O1-C2-C3-N4 -176°; O1-C2-C8-C9 -92°; C2-C8-C9-C10 54°; C12-C13-C14-N15 -176°; C14-N15-O16-H29 179°,0.18
4,O1-C2-C3-N4 -176°; O1-C2-C8-C9 -88°; C2-C8-C9-C10 55°; C12-C13-C14-N15 -178°; C14-N15-O16-H29 179°,0.21

### O=C(c1ncn[nH]1)[C@@]12CCC[C@H]1OCOC2

conformer,shape,relative energy (kJ/mol)
1,O1-C2-C3-N4 173°; O1-C2-C8-C9 -103°; C2 on C8 axial; C9 on C8 equatorial; C11 on C12 equatorial,0.00
2,O1-C2-C3-N4 -25°; O1-C2-C8-C9 64°; C2 on C8 axial; C9 on C8 equatorial; C11 on C12 equatorial; hydrogen bond N7-H···O13 1.86 Å,16.19
3,O1-C2-C3-N4 -162°; O1-C2-C8-C9 136°; C2 on C8 axial; C9 on C8 equatorial; C11 on C12 equatorial,20.63
4,O1-C2-C3-N4 -163°; O1-C2-C8-C9 72°; C2 on C8 axial; C9 on C8 equatorial; C11 on C12 equatorial,21.49

### O=C(c1ncn[nH]1)n1nnnc1C(F)(F)F

conformer,shape,relative energy (kJ/mol)
1,O1-C2-C3-N4 1°; O1-C2-N8-N9 -180°; N11-C12-C13-F14 119°; hydrogen bond N7-H···N9 2.12 Å,0.00
2,O1-C2-C3-N4 -179°; O1-C2-N8-N9 -180°; N11-C12-C13-F14 0°,9.41
3,O1-C2-C3-N4 -170°; O1-C2-N8-N9 50°; N11-C12-C13-F14 -41°,9.72

### O=C(c1ncnc(Oc2nccc(F)c2Cl)n1)C(F)(F)F

conformer,shape,relative energy (kJ/mol)
1,O1-C2-C3-N4 14°; N6-C7-O8-C9 179°; C7-O8-C9-N10 101°; O1-C2-C18-F19 -128°,0.00
2,O1-C2-C3-N4 166°; N6-C7-O8-C9 -179°; C7-O8-C9-N10 -102°; O1-C2-C18-F19 7°,1.18
3,O1-C2-C3-N4 -167°; N6-C7-O8-C9 179°; C7-O8-C9-N10 99°; O1-C2-C18-F19 113°,1.20

### O=C(c1ncnc2cncnc12)[C@@H]1COC[C@@H]2CCC[C@@H]21

conformer,shape,relative energy (kJ/mol)
1,O1-C2-C3-N4 73°; O1-C2-C13-C14 13°; C2 on C13 equatorial; C18 on C17 equatorial; C20 on C21 axial,0.00
2,O1-C2-C3-N4 77°; O1-C2-C13-C14 16°; C2 on C13 equatorial; C18 on C17 equatorial; C20 on C21 axial,0.22
3,O1-C2-C3-N4 102°; O1-C2-C13-C14 135°; C2 on C13 equatorial; C18 on C17 equatorial; C20 on C21 axial,4.41
4,O1-C2-C3-N4 114°; O1-C2-C13-C14 133°; C2 on C13 equatorial; C18 on C17 equatorial; C20 on C21 axial,4.68
5,O1-C2-C3-N4 -69°; O1-C2-C13-C14 143°; C2 on C13 equatorial; C18 on C17 equatorial; C20 on C21 axial,5.77

### O=C(c1ncnc2cncnc12)[C@@H]1COC[C@@H]2CCC[C@H]21

conformer,shape,relative energy (kJ/mol)
1,O1-C2-C3-N4 112°; O1-C2-C13-C14 105°; C2 on C13 equatorial; C18 on C17 equatorial; C20 on C21 equatorial,0.00
2,O1-C2-C3-N4 60°; O1-C2-C13-C14 50°; C2 on C13 equatorial; C18 on C17 equatorial; C20 on C21 equatorial,0.10
3,O1-C2-C3-N4 -128°; O1-C2-C13-C14 72°; C2 on C13 equatorial; C18 on C17 equatorial; C20 on C21 equatorial,1.14
4,O1-C2-C3-N4 -95°; O1-C2-C13-C14 -124°; C2 on C13 equatorial; C18 on C17 equatorial; C20 on C21 equatorial,2.92